Geometry and vibrations (computed, isolated molecules, Å, at the energy minimum)

C=C(C)[C@H]1C(=O)N[C@@H]1N(C)C, C8H14N2O

Vibrational wavenumbers, cm⁻¹: 49, 56, 79, 122, 165, 191, 201, 256, 259, 308, 339, 389, 396, 447, 460, 493, 540, 566, 678, 722, 754, 866, 891, 916, 934, 974, 1010, 1049, 1066, 1071, 1076, 1086, 1124, 1169, 1178, 1191, 1239, 1276, 1301, 1330, 1337, 1390, 1416, 1429, 1443, 1455, 1475, 1492, 1492, 1504, 1507, 1511, 1527, 1701, 1852, 2961, 2968, 3030, 3058, 3079, 3089, 3093, 3105, 3126, 3132, 3141, 3143, 3232, 3615
Zero-point energy: 565 kJ/mol
Entropy at 298.15 K (vibrations below 60 cm^-1 counted as 60): 450.9 J/(mol K)
Rotational constants (GHz): 1.432, 0.923, 0.685

25
C=C(C)[C@H]1C(=O)N[C@@H]1N(C)C C8H14N2O
C -1.1532 2.4512 -0.6687
H -1.1866 3.4858 -0.3359
O -2.8983 -0.4926 -1.1665
H -2.0925 2.2144 -1.1705
H 3.1585 -1.4524 0.6732
H -0.5659 -1.2681 -2.6151
H -0.3587 2.3567 -1.4116
C -1.7153 -0.4718 -0.9546
H -0.0308 -2.9142 -0.2641
C -0.8055 0.0676 0.1693
C 2.3772 -0.7237 0.4659
C -0.8673 1.9545 1.7500
H 0.4384 -2.2934 1.3330
H -0.7310 1.2662 2.5731
H -0.8635 -0.5415 1.0697
N 1.3483 -1.3450 -0.3491
N -0.6358 -0.8964 -1.6818
C -0.9356 1.5218 0.4887
C 0.7948 -2.5113 0.3171
H 2.8200 0.1139 -0.0710
H 1.9883 -0.3549 1.4258
H -0.9515 3.0062 1.9865
H 0.9219 0.4766 -1.1793
C 0.3750 -0.3769 -0.7752
H 1.5691 -3.2725 0.3909

C=C(C)[C@H]1C(=O)N[C@H]1S(C)(=O)=O, C7H11NO3S

Vibrational wavenumbers, cm⁻¹: 33, 54, 91, 137, 162, 179, 187, 202, 218, 282, 324, 333, 405, 414, 432, 448, 517, 535, 585, 663, 666, 716, 794, 817, 921, 941, 943, 963, 973, 986, 1034, 1040, 1073, 1099, 1147, 1164, 1177, 1257, 1280, 1324, 1358, 1370, 1375, 1378, 1423, 1453, 1455, 1466, 1490, 1510, 1699, 1864, 3033, 3054, 3066, 3070, 3103, 3134, 3148, 3168, 3192, 3242, 3622
Zero-point energy: 474 kJ/mol
Entropy at 298.15 K (vibrations below 60 cm^-1 counted as 60): 464.8 J/(mol K)
Rotational constants (GHz): 1.153, 0.763, 0.571

23
C=C(C)[C@H]1C(=O)N[C@H]1S(C)(=O)=O C7H11NO3S
H 0.3605 -0.1793 -1.9461
H 0.7864 -1.8480 -1.4401
H -1.0866 2.8037 0.8254
C -1.2086 0.8422 -0.0137
N 0.4496 -1.7324 1.3303
H 1.5063 0.0452 1.9492
O 2.2881 1.1723 -0.4634
H -2.3983 -0.7581 -0.7152
O -1.8753 -2.1126 1.3778
C -0.8261 2.2900 -0.1021
H -1.3489 2.7773 -0.9220
C -2.1016 0.2750 -0.8279
C -0.5929 0.0705 1.1137
C -0.8923 -1.4333 1.2876
C 0.9112 -0.3764 1.1365
O 3.0947 -1.1267 0.0289
S 2.0198 -0.2220 -0.2664
H -2.5737 0.8550 -1.6090
H 1.9199 -0.9107 -2.4490
H -0.7989 0.5858 2.0551
H 0.2475 2.4065 -0.2489
C 1.1625 -0.8550 -1.6700
H 0.9568 -2.5689 1.5692

C=C(C)[C@H]1C(=O)N[C@@H]1S(C)(=O)=O, C7H11NO3S

Vibrational wavenumbers, cm⁻¹: 41, 56, 58, 115, 147, 174, 184, 199, 227, 287, 298, 332, 389, 424, 433, 453, 509, 535, 564, 675, 692, 720, 780, 854, 928, 938, 943, 966, 970, 1000, 1029, 1034, 1068, 1079, 1145, 1165, 1185, 1236, 1259, 1322, 1354, 1365, 1373, 1378, 1424, 1455, 1460, 1464, 1489, 1499, 1705, 1866, 3032, 3067, 3072, 3080, 3092, 3135, 3152, 3170, 3185, 3246, 3620
Zero-point energy: 473 kJ/mol
Entropy at 298.15 K (vibrations below 60 cm^-1 counted as 60): 471.9 J/(mol K)
Rotational constants (GHz): 1.270, 0.651, 0.499

23
C=C(C)[C@H]1C(=O)N[C@@H]1S(C)(=O)=O C7H11NO3S
C -0.1800 0.6230 -0.2359
H -0.3663 1.0154 0.7649
S -0.2128 -1.8483 1.2481
H 2.5107 0.1826 0.2057
H 3.1036 1.6533 -0.5879
H 2.1442 1.7465 0.8961
C 1.0070 1.2938 -0.8594
H -0.0002 1.9729 -2.5885
O -0.5674 -3.1951 0.9051
C 0.9297 1.9043 -2.0426
C -0.1557 -0.9330 -0.2849
C -1.4653 0.4858 -1.0780
H -2.4617 -1.2028 1.5576
H 1.8051 2.3684 -2.4747
H 0.6935 -1.3603 -0.8221
C -1.5582 -1.1552 2.1580
C 2.2666 1.2152 -0.0495
O 1.0110 -1.5714 1.9421
H -1.3246 -0.1391 2.4595
H -1.6539 -1.7931 3.0338
O -2.2301 1.2354 -1.6140
H -1.8864 -1.6080 -1.5272
N -1.4090 -0.8904 -1.0064